# Computed electron affinities of radicals (gas phase, 298.15 K, from a machine-learned potential, ±1.8 kJ/mol)

| radical | anion | electron affinity (kJ/mol) |
| --- | --- | --- |
| C#CCC[CH]C#N | C#CCC[CH-]C#N | 155 |
| [C]#CCCCC#N | [C-]#CCCCC#N | 318 |